# Reaction enthalpies from bond strengths (calculated, isolated molecules, 298.15 K, bond dissociation enthalpies in kJ/mol, ±2 kJ/mol)

CC(=O)ONCP(C)C + hydrogen sulfide (S) → CC(=O)OS + CP(C)CN; broken O-N in CC(=O)ONCP(C)C 228, S-H in hydrogen sulfide (S) 380; formed O-S in CC(=O)OS 255, N-H in CP(C)CN 407; ΔH 608 - 662 = -54 kJ/mol